A distorted molecule, calculated positions (Å) and forces (kcal/mol/Å, ±0.2). Atoms in the order of the SMILES, hydrogens last

# C/N=C(\COC)CC1CC1

Energy above the relaxed shape: 145.4 kcal/mol

Positions:
C1 -1.190 -1.560 -2.358
N2 -1.379 -0.550 -1.489
C3 -0.532 0.216 -0.806
C4 0.848 -0.408 -1.027
O5 1.665 0.669 -0.517
C6 3.100 0.219 -0.835
C7 -0.828 1.176 0.153
C8 -0.422 0.749 1.648
C9 -1.460 -0.380 2.143
C10 -1.456 1.131 2.647
H11 -2.097 -1.845 -2.729
H12 -0.653 -1.221 -3.169
H13 -0.417 -2.378 -2.004
H14 1.115 -0.325 -2.131
H15 1.087 -1.421 -0.537
H16 3.829 1.146 -0.130
H17 3.494 0.190 -1.778
H18 3.458 -0.632 -0.073
H19 -0.018 2.107 0.006
H20 -1.965 1.210 0.048
H21 0.513 0.585 1.972
H22 -0.953 -1.237 2.942
H23 -2.210 -0.633 1.688
H24 -2.272 1.745 2.561
H25 -0.874 1.216 3.655

Forces:
C1 93.8 -57.0 19.8
N2 -47.9 136.5 106.0
C3 21.7 -195.6 -113.2
C4 23.6 67.8 -0.2
O5 101.6 -53.7 -23.4
C6 19.1 69.8 208.8
C7 31.6 72.4 63.0
C8 -159.3 -27.6 -74.5
C9 246.1 70.6 189.0
C10 96.2 -73.9 75.2
H11 -49.8 -39.9 -14.4
H12 29.9 23.7 -53.5
H13 -44.2 16.8 -6.8
H14 -18.1 -27.9 23.7
H15 -13.5 32.7 -17.3
H16 -48.4 -53.4 -58.7
H17 2.4 -4.1 -60.3
H18 -30.3 26.3 -52.0
H19 -68.2 -39.0 -2.8
H20 32.9 27.8 12.6
H21 74.3 -2.8 12.3
H22 -40.8 61.7 -55.8
H23 -175.5 -64.1 -124.8
H24 -37.3 31.2 -17.2
H25 -40.0 1.6 -35.4